Enthalpies of isomers of C6H8O4, computed (gas phase, 298.15 K, machine-learned potential, ±1.9 kJ/mol):

isomer: relative enthalpy (kJ/mol)
- C=COC(=O)CCC(=O)O: 0.0
- C=CCC(=O)OCC(=O)O: 19.8
- CC(=O)COC(=O)CC=O: 49.5
- O=CCOC(=O)C[C@@H]1CO1: 170.1
- O=CCC(=O)OC[C@@H]1CO1: 171.6